## Reaction enthalpies from bond strengths (computed, isolated molecules, 298.15 K, bond dissociation enthalpies in kJ/mol, from a machine-learned potential, ±2 kJ/mol)

C=C=CCC#N + O → N#CCC=C=CO + [H][H]: ΔH 86.1 kJ/mol
  broken: C-H in C=C=CCC#N 379.1, O-H in O 496.4
  formed: C-O in N#CCC=C=CO 354.0, H-H in [H][H] 435.4

N#CCC(=O)NCCO + F → N#CCC(=O)F + NCCO: ΔH 72.0 kJ/mol
  broken: C-N in N#CCC(=O)NCCO 421.0, F-H in F 570.3
  formed: C-F in N#CCC(=O)F 499.6, N-H in NCCO 419.7

O=[N+]([O-])c1nc(Cl)c[nH]1 + N → N[N+](=O)[O-] + Clc1c[nH]cn1: ΔH 47.1 kJ/mol
  broken: N-C in O=[N+]([O-])c1nc(Cl)c[nH]1 305.7, N-H in N 448.6
  formed: N-N in N[N+](=O)[O-] 215.4, C-H in Clc1c[nH]cn1 491.8

CS(=O)(=O)CCC(Cl)CF + OO → OC(Cl)CF + CS(=O)(=O)CCO: ΔH -219.8 kJ/mol
  broken: C-C in CS(=O)(=O)CCC(Cl)CF 368.1, O-O in OO 209.5
  formed: C-O in OC(Cl)CF 400.9, C-O in CS(=O)(=O)CCO 396.5

C=C(C=CS(C)(=O)=O)NC(C)=O + F → CS(=O)(=O)C=CF + C=CNC(C)=O: ΔH 69.1 kJ/mol
  broken: C-C in C=C(C=CS(C)(=O)=O)NC(C)=O 470.8, F-H in F 570.3
  formed: C-F in CS(=O)(=O)C=CF 514.3, C-H in C=CNC(C)=O 457.7

NCC1CCOC1 + C → CCC1CCOC1 + N: ΔH -25.9 kJ/mol
  broken: C-N in NCC1CCOC1 357.8, C-H in C 438.0
  formed: C-C in CCC1CCOC1 373.1, N-H in N 448.6